# Bond lengths and angles (computed, isolated molecules, atoms numbered as in the SMILES, hydrogens last)

## [O-]/[O+]=C/CO

| bond | length (Å) |
| --- | --- |
| O1-O2 | 1.349 |
| O2=C3 | 1.268 |
| C3-C4 | 1.488 |
| C4-O5 | 1.416 |

| angle | value (degrees) |
| --- | --- |
| O1-O2-C3 | 118.1 |
| O2-C3-C4 | 117.5 |
| C3-C4-O5 | 110.8 |

## [O-]/[O+]=C/S

| bond | length (Å) |
| --- | --- |
| O1-O2 | 1.380 |
| O2=C3 | 1.259 |
| C3-S4 | 1.725 |

| angle | value (degrees) |
| --- | --- |
| O1-O2-C3 | 115.7 |
| O2-C3-S4 | 117.9 |

## [O-]/[O+]=C/c1ccc(F)cc1

| bond | length (Å) |
| --- | --- |
| O1-O2 | 1.357 |
| O2=C3 | 1.272 |
| C3-C4 | 1.439 |
| C4:C5 | 1.403 |
| C5:C6 | 1.383 |
| C6:C7 | 1.388 |
| C7-F8 | 1.337 |
| C7:C9 | 1.383 |
| C9:C10 | 1.387 |
| C10:C4 | 1.399 |

| angle | value (degrees) |
| --- | --- |
| O1-O2-C3 | 117.2 |
| O2-C3-C4 | 119.7 |
| C3-C4-C5 | 122.1 |
| C3-C4-C10 | 118.3 |
| C5-C4-C10 | 119.6 |
| C4-C5-C6 | 120.1 |
| C5-C6-C7 | 118.7 |
| C6-C7-F8 | 118.6 |
| C6-C7-C9 | 122.6 |
| F8-C7-C9 | 118.8 |
| C7-C9-C10 | 118.3 |
| C9-C10-C4 | 120.6 |

## [O-]/[O+]=C\c1ccc(F)cc1

| bond | length (Å) |
| --- | --- |
| O1-O2 | 1.357 |
| O2=C3 | 1.276 |
| C3-C4 | 1.433 |
| C4:C5 | 1.408 |
| C5:C6 | 1.381 |
| C6:C7 | 1.388 |
| C7-F8 | 1.336 |
| C7:C9 | 1.383 |
| C9:C10 | 1.388 |
| C10:C4 | 1.406 |

| angle | value (degrees) |
| --- | --- |
| O1-O2-C3 | 119.5 |
| O2-C3-C4 | 129.3 |
| C3-C4-C5 | 115.3 |
| C3-C4-C10 | 125.4 |
| C5-C4-C10 | 119.3 |
| C4-C5-C6 | 121.0 |
| C5-C6-C7 | 118.1 |
| C6-C7-F8 | 118.4 |
| C6-C7-C9 | 122.7 |
| F8-C7-C9 | 118.9 |
| C7-C9-C10 | 119.2 |
| C9-C10-C4 | 119.8 |

## BrC[C@H]1CO1

| bond | length (Å) |
| --- | --- |
| Br1-C2 | 1.944 |
| C2-C3 | 1.493 |
| C3-C4 | 1.457 |
| C4-O5 | 1.434 |
| O5-C3 | 1.428 |

| angle | value (degrees) |
| --- | --- |
| Br1-C2-C3 | 109.5 |
| C2-C3-C4 | 120.4 |
| C2-C3-O5 | 114.3 |
| C4-C3-O5 | 59.6 |
| C3-C4-O5 | 59.2 |
| C4-O5-C3 | 61.2 |

## BrCc1ccco1

| bond | length (Å) |
| --- | --- |
| Br1-C2 | 1.964 |
| C2-C3 | 1.467 |
| C3:C4 | 1.359 |
| C4:C5 | 1.430 |
| C5:C6 | 1.355 |
| C6:O7 | 1.358 |
| O7:C3 | 1.361 |

| angle | value (degrees) |
| --- | --- |
| Br1-C2-C3 | 112.1 |
| C2-C3-C4 | 132.7 |
| C2-C3-O7 | 117.1 |
| C4-C3-O7 | 110.3 |
| C3-C4-C5 | 106.3 |
| C4-C5-C6 | 105.9 |
| C5-C6-O7 | 110.8 |
| C6-O7-C3 | 106.8 |